Computed positions (Å), relaxed positions (Å), forces (eV/Å, ±0.009) and work on the way back, half of force times distance (eV), distorted molecules. Atoms in the order of the SMILES, hydrogens last

## OCC/C=C(\O)Cc1ccccc1

27
positions, relaxed positions, forces, work
O -2.986 -2.190 -1.117 -3.030 -2.300 -1.053 1.019 -3.143 0.055 0.152
C -2.148 -3.006 -0.108 -2.130 -2.865 -0.093 -6.375 13.421 2.214 0.905
C -1.721 -1.712 0.883 -1.782 -1.771 0.899 -3.248 -3.355 -0.293 0.196
C -1.016 -0.670 0.183 -0.877 -0.693 0.369 10.306 -8.556 8.993 1.651
C -1.360 0.320 -0.410 -1.265 0.293 -0.451 -1.490 2.895 -2.349 -0.062
O -2.539 0.417 -0.820 -2.516 0.409 -0.974 -7.212 0.597 -2.899 0.138
C -0.561 1.313 -0.853 -0.402 1.440 -0.901 7.153 5.184 -3.190 0.974
C 0.882 1.482 -0.257 0.971 1.472 -0.297 1.842 -1.604 -0.446 0.099
C 1.150 2.106 1.041 1.200 2.123 0.914 6.172 -1.812 -3.939 0.389
C 2.681 2.232 1.488 2.465 2.129 1.491 -9.612 -0.485 -1.933 1.060
C 3.540 1.505 0.786 3.521 1.479 0.860 5.195 4.346 8.867 0.222
C 3.358 0.950 -0.306 3.305 0.829 -0.349 -3.306 -6.993 -12.497 0.779
C 2.017 0.826 -1.089 2.037 0.827 -0.922 1.026 5.531 10.514 0.891
H -3.070 -2.726 -1.946 -3.071 -2.865 -1.826 0.105 0.789 1.166 0.015
H -1.408 -3.371 -0.423 -1.229 -3.230 -0.588 11.053 -4.104 -5.947 1.191
H -2.541 -3.776 0.276 -2.620 -3.697 0.415 -4.750 -4.955 3.445 0.231
H -2.706 -1.273 0.969 -2.724 -1.342 1.254 -0.744 -0.217 0.913 0.144
H -1.389 -2.072 1.915 -1.308 -2.240 1.762 -0.009 0.717 -1.682 0.068
H 0.154 -0.660 0.748 0.151 -0.683 0.700 -2.997 0.258 -2.374 0.059
H -2.940 -0.473 -0.983 -2.921 -0.472 -0.992 0.376 0.774 0.321 0.003
H -0.347 1.352 -1.996 -0.338 1.402 -1.991 -0.681 -0.850 1.509 -0.021
H -0.909 2.297 -0.779 -0.942 2.359 -0.660 -1.579 1.396 0.601 0.105
H 0.520 2.746 1.515 0.379 2.626 1.407 -2.225 1.255 1.357 0.008
H 2.548 2.695 2.397 2.627 2.640 2.430 1.632 0.988 2.053 0.071
H 4.524 1.599 1.342 4.506 1.485 1.306 -0.444 -0.896 -1.421 0.081
H 4.153 0.323 -0.819 4.122 0.326 -0.848 -0.705 1.122 0.839 0.000
H 1.722 0.354 -1.900 1.871 0.320 -1.864 -0.500 -2.304 -3.876 -0.068

Sum of the work: 9.283 eV. Energy above the relaxed shape: 9.227 eV

## O=[N+]([O-])N[C@H]1CCC[C@H]1O

20
positions, relaxed positions, forces, work
O 1.589 -0.207 3.446 1.589 -0.207 3.446 0.013 0.011 -0.001 0.000
N 0.616 0.053 2.762 0.616 0.053 2.762 -0.038 -0.020 -0.017 0.000
O -0.551 -0.129 3.066 -0.551 -0.129 3.066 0.022 0.012 -0.009 0.000
N 0.873 0.669 1.547 0.873 0.669 1.547 0.020 0.001 0.025 0.000
C -0.135 0.497 0.518 -0.135 0.497 0.518 -0.016 -0.022 0.018 0.000
C 0.238 1.302 -0.732 0.238 1.302 -0.732 -0.075 0.077 -0.012 0.000
C -0.421 0.548 -1.908 -0.421 0.548 -1.908 -1.631 1.317 -1.097 0.000
C -1.067 -0.707 -1.290 -1.067 -0.707 -1.290 -0.071 0.022 -0.048 0.000
C -0.299 -0.931 0.002 -0.299 -0.931 0.002 0.009 0.019 -0.019 0.000
O 1.024 -1.405 -0.239 1.024 -1.405 -0.239 0.015 0.024 0.011 0.000
H 1.807 0.393 1.273 1.807 0.393 1.273 -0.010 -0.002 -0.002 0.000
H -1.085 0.831 0.926 -1.085 0.831 0.926 0.004 0.005 -0.010 0.000
H 1.320 1.314 -0.848 1.320 1.314 -0.848 0.016 -0.009 -0.018 0.000
H -0.094 2.334 -0.644 -0.094 2.334 -0.644 0.015 -0.013 -0.001 0.000
H -1.233 1.220 -2.474 -1.159 1.159 -2.422 1.800 -1.481 1.224 0.144
H 0.332 0.266 -2.640 0.332 0.266 -2.640 -0.073 0.068 -0.049 0.000
H -2.114 -0.524 -1.046 -2.114 -0.524 -1.046 0.004 -0.009 0.007 0.000
H -1.031 -1.577 -1.946 -1.031 -1.577 -1.946 0.005 0.021 -0.001 0.000
H -0.815 -1.576 0.714 -0.815 -1.576 0.714 -0.006 0.000 0.001 0.000
H 0.975 -2.313 -0.539 0.975 -2.313 -0.539 -0.004 -0.019 -0.004 0.000

Sum of the work: 0.144 eV. Energy above the relaxed shape: 0.158 eV

## C=CC/C=C/[C@H](CC)OC=C

27
positions, relaxed positions, forces, work
C 2.967 -1.038 3.316 3.024 -1.146 3.258 1.239 -4.017 -3.404 0.351
C 2.295 -0.294 2.437 2.484 -0.290 2.393 3.524 -3.215 -2.064 0.372
C 2.508 -0.514 0.903 2.478 -0.481 0.905 -8.461 11.983 3.886 0.329
C 1.068 -0.592 0.312 1.077 -0.576 0.373 4.358 -5.487 5.907 0.156
C 0.584 0.251 -0.423 0.532 0.286 -0.482 -4.438 6.060 -6.882 0.424
C -0.836 0.047 -0.985 -0.857 0.164 -1.028 1.389 5.251 -2.039 0.336
C -0.842 -0.114 -2.521 -0.852 -0.171 -2.511 -1.648 -6.103 2.428 0.194
C -2.319 -0.382 -3.050 -2.251 -0.358 -3.078 4.671 5.305 -1.058 0.237
O -1.569 1.428 -0.863 -1.555 1.408 -0.908 1.908 -2.238 -2.607 0.094
C -2.002 1.741 0.315 -2.035 1.746 0.312 -0.540 2.684 -5.120 0.023
C -1.953 1.116 1.355 -1.944 1.075 1.461 1.977 -6.975 11.690 0.771
H 3.110 -0.950 4.323 2.993 -0.965 4.323 -0.157 0.846 2.466 0.003
H 3.516 -2.061 2.931 3.517 -2.048 2.920 -1.465 2.576 0.767 0.012
H 2.049 0.628 2.719 1.990 0.604 2.761 -1.820 3.495 0.974 0.032
H 3.128 0.356 0.494 2.983 0.357 0.419 -1.330 -0.718 0.445 0.079
H 2.967 -1.218 0.668 3.034 -1.388 0.660 7.195 -11.629 -2.890 1.241
H 0.386 -1.380 0.738 0.478 -1.401 0.748 1.045 0.517 -0.421 0.041
H 1.117 1.133 -0.916 1.110 1.127 -0.856 -0.609 -1.293 0.945 0.034
H -1.433 -0.621 -0.479 -1.411 -0.608 -0.483 -1.078 -1.740 1.056 -0.025
H -0.405 0.662 -3.024 -0.329 0.629 -3.040 1.326 1.738 -1.076 0.030
H -0.272 -1.186 -2.634 -0.262 -1.079 -2.640 -0.846 2.692 -0.242 0.141
H -2.832 0.549 -2.872 -2.836 0.552 -2.969 -0.498 0.159 -0.420 0.022
H -2.153 -0.610 -4.059 -2.209 -0.613 -4.136 -0.473 -0.118 -1.615 0.076
H -2.766 -1.105 -2.599 -2.774 -1.161 -2.559 -2.598 -4.596 2.952 0.198
H -2.557 2.584 0.325 -2.554 2.693 0.252 -1.593 3.026 -0.446 0.179
H -1.273 0.132 1.524 -1.415 0.143 1.570 -1.864 2.382 -0.550 0.133
H -2.382 1.482 2.398 -2.415 1.501 2.332 0.787 -0.584 -2.682 0.070

Sum of the work: 5.554 eV. Energy above the relaxed shape: 5.243 eV